**Bond lengths and angles of COC/C=C/C=C\[SiH3] (calculated, isolated molecules, atoms numbered as in the SMILES, hydrogens last)**

{"bond": "C1-O2", "length_angstrom": 1.408}
{"bond": "O2-C3", "length_angstrom": 1.404}
{"bond": "C3-C4", "length_angstrom": 1.490}
{"bond": "C4=C5", "length_angstrom": 1.338}
{"bond": "C5-C6", "length_angstrom": 1.452}
{"bond": "C6=C7", "length_angstrom": 1.347}
{"bond": "C7-Si8", "length_angstrom": 1.860}
{"bond": "C1-H9", "length_angstrom": 1.094}
{"bond": "C1-H10", "length_angstrom": 1.086}
{"bond": "C1-H11", "length_angstrom": 1.094}
{"bond": "C3-H12", "length_angstrom": 1.099}
{"bond": "C3-H13", "length_angstrom": 1.099}
{"bond": "C4-H14", "length_angstrom": 1.085}
{"bond": "C5-H15", "length_angstrom": 1.084}
{"bond": "C6-H16", "length_angstrom": 1.087}
{"bond": "C7-H17", "length_angstrom": 1.085}
{"bond": "Si8-H18", "length_angstrom": 1.476}
{"bond": "Si8-H19", "length_angstrom": 1.477}
{"bond": "Si8-H20", "length_angstrom": 1.477}

{"angle": "C1-O2-C3", "value_degrees": 111.4}
{"angle": "O2-C3-C4", "value_degrees": 110.6}
{"angle": "C3-C4-C5", "value_degrees": 124.7}
{"angle": "C4-C5-C6", "value_degrees": 122.6}
{"angle": "C5-C6-C7", "value_degrees": 124.6}
{"angle": "C6-C7-Si8", "value_degrees": 124.9}